Vibrations of CNC[C@@](C)(Cl)c1nc(S[C@H]2CO2)c(C)[nH]1, C10H16ClN3OS, calculated (gas phase, harmonic)

Harmonic vibrations (cm^-1): 27, 34, 62, 76, 88, 109, 116, 137, 168, 186, 208, 223, 248, 253, 264, 288, 295, 311, 350, 370, 392, 443, 453, 512, 549, 603, 653, 655, 696, 739, 749, 788, 824, 887, 911, 946, 995, 999, 1003, 1007, 1025, 1069, 1077, 1088, 1126, 1141, 1150, 1160, 1161, 1185, 1207, 1219, 1223, 1263, 1276, 1316, 1362, 1387, 1413, 1418, 1426, 1461, 1464, 1484, 1487, 1490, 1494, 1498, 1502, 1507, 1523, 1525, 1546, 1609, 2983, 2993, 3042, 3050, 3056, 3085, 3108, 3116, 3130, 3132, 3142, 3147, 3165, 3216, 3497, 3509
Zero-point energy: 684 kJ/mol
Entropy at 298.15 K (vibrations below 60 cm^-1 counted as 60): 562.8 J/(mol K)
Rotational constants (GHz): 0.741, 0.253, 0.230